**Computed conformers (isolated molecules, atoms numbered as in the SMILES, hydrogens last, from a machine-learned potential, ±0.4 kJ/mol)**

C(=C/c1ccnc2onnc12)/c1ccncn1:

conformer: shape, energy above the lowest (kJ/mol)
- 1: C1-C2-C3-C4 -138°; C2-C1-C12-C13 -154°, 0.0
- 2: C1-C2-C3-C4 -41°; C2-C1-C12-C13 -42°, 2.1
- 3: C1-C2-C3-C4 139°; C2-C1-C12-C13 -36°, 3.2
- 4: C1-C2-C3-C4 -46°; C2-C1-C12-C13 159°, 4.3
- 5: C1-C2-C3-C4 -50°; C2-C1-C12-C13 167°, 4.5

C(=C\c1ccncn1)/c1ccccc1:

- 1: C1-C2-C3-C4 -179°; C2-C1-C9-C10 9°, 0.0
- 2: C1-C2-C3-C4 -2°; C2-C1-C9-C10 170°, 4.1

C(=C\c1ccnnc1OCc1ncc[nH]1)/c1cccnc1:

- 1: C1-C2-C3-C4 -21°; N7-C8-O9-C10 4°; C8-O9-C10-C11 -80°; O9-C10-C11-N12 -103°; C2-C1-C16-C17 -5°; hydrogen bond N15-H···N7 2.19 Å, 0.0
- 2: C1-C2-C3-C4 -2°; N7-C8-O9-C10 4°; C8-O9-C10-C11 -80°; O9-C10-C11-N12 -103°; C2-C1-C16-C17 0°; hydrogen bond N15-H···N7 2.20 Å, 0.4
- 3: C1-C2-C3-C4 22°; N7-C8-O9-C10 -5°; C8-O9-C10-C11 80°; O9-C10-C11-N12 103°; C2-C1-C16-C17 -166°; hydrogen bond N15-H···N7 2.19 Å, 3.1
- 4: C1-C2-C3-C4 -17°; N7-C8-O9-C10 5°; C8-O9-C10-C11 -80°; O9-C10-C11-N12 -104°; C2-C1-C16-C17 -169°; hydrogen bond N15-H···N7 2.19 Å, 3.6
- 5: C1-C2-C3-C4 10°; N7-C8-O9-C10 7°; C8-O9-C10-C11 -81°; O9-C10-C11-N12 -105°; C2-C1-C16-C17 177°; hydrogen bond N15-H···N7 2.18 Å, 3.7

C(=C\c1ccsc1)/c1cccnc1:

- 1: C1-C2-C3-C4 0°; C2-C1-C8-C9 0°, 0.0
- 2: C1-C2-C3-C4 -3°; C2-C1-C8-C9 164°, 1.7
- 3: C1-C2-C3-C4 -158°; C2-C1-C8-C9 15°, 4.6
- 4: C1-C2-C3-C4 180°; C2-C1-C8-C9 -179°, 6.3

C(=C\c1cnc2c(n1)CCC2)/c1ccccc1:

- 1: C1-C2-C3-C4 179°; C2-C1-C12-C13 176°, 0.0
- 2: C1-C2-C3-C4 7°; C2-C1-C12-C13 4°, 5.5

C(=C/c1cnccn1)/OC[C@H]1CCNc2nncnc21:

- 1: C1-C2-C3-C4 -8°; C2-C1-O9-C10 -156°; C1-O9-C10-C11 77°; O9-C10-C11-C12 54°, 0.0
- 2: C1-C2-C3-C4 -4°; C2-C1-O9-C10 -162°; C1-O9-C10-C11 77°; O9-C10-C11-C12 56°, 0.1
- 3: C1-C2-C3-C4 5°; C2-C1-O9-C10 173°; C1-O9-C10-C11 174°; O9-C10-C11-C12 59°, 0.7
- 4: C1-C2-C3-C4 6°; C2-C1-O9-C10 171°; C1-O9-C10-C11 177°; O9-C10-C11-C12 61°, 2.8